**Electron affinities of radicals (calculated, gas phase, 298.15 K, machine-learned potential, ±2 kJ/mol)**

{"radical": "[NH]C(=O)[SiH2]CC1CCC1", "anion": "[NH-]C(=O)[SiH2]CC1CCC1", "electron_affinity_kj_per_mol": 277}
{"radical": "[NH]C(=O)[SiH2]Cc1ccc([N+](=O)[O-])cc1", "anion": "[NH-]C(=O)[SiH2]Cc1ccc([N+](=O)[O-])cc1", "electron_affinity_kj_per_mol": 324}